Computed forces (±9 meV/Å), one bond to hydrogen stretched or pressed. Atoms in the order of the SMILES, hydrogens last

| molecule | bond | relaxed length (Å) | length (Å) | force on H, away from its neighbour (meV/Å) | energy above the relaxed shape (meV) |
| --- | --- | --- | --- | --- | --- |
| CC(=O)COC(=O)/C=C/c1ccc(Cl)cc1 | C4–H20 | 1.089 | 1.308 | -3930 | 527 |